Proton affinities, calculated (isolated molecules, 298.15 K, from a machine-learned potential, ±2 kJ/mol):

COCC(C)COC(C)=O

ion formed: atom, proton affinity (kJ/mol)
C[OH+]CC(C)COC(C)=O: O, 903.0
COCC(C)COC(C)=[OH+]: O, 898.1

COCC(C)CSC

C[OH+]CC(C)CSC: O, 878.0
COCC(C)C[SH+]C: S, 873.3

CSCC(C)CBr

C[SH+]CC(C)CBr: S, 851.0

CSCC(C)CC(C)C

C[SH+]CC(C)CC(C)C: S, 860.5

CSCC(C)CC(F)(F)F

C[SH+]CC(C)CC(F)(F)F: S, 843.6

CSCC(C)CC(N)=O

CSCC(C)CC(N)=[OH+]: O, 918.4
C[SH+]CC(C)CC(N)=O: S, 874.6

CSCC(C)CCO

C[SH+]CC(C)CCO: S, 884.0

CSCC(C)CS

C[SH+]CC(C)CS: S, 864.0

CSCC(C)CS(C)(=O)=O

C[SH+]CC(C)CS(C)(=O)=O: S, 880.4
CSCC(C)CS(C)(=O)=[OH+]: O, 871.0

CSCC(C)CSC

CSCC(C)C[SH+]C: S, 856.0

C#CCC(N)CC#N

C#CCC([NH3+])CC#N: N, 889.9
C#CCC(N)CC#[NH+]: N, 807.0

C#CCC(N)CC(=O)OC

C#CCC([NH3+])CC(=O)OC: N, 955.2